Conformers (computed, gas phase, atoms numbered as in the SMILES, hydrogens last, machine-learned potential, ±0.004 eV)

**C=C[C@H](O/C=C\OC(C)=O)c1ccc(N)cc1**

{"conformer": "1", "shape": "C1-C2-C3-O4 -123°; C2-C3-O4-C5 173°; C3-O4-C5-C6 169°; C5-C6-O7-C8 179°; C6-O7-C8-C9 -179°", "energy_above_the_lowest_ev": 0.000}
{"conformer": "2", "shape": "C1-C2-C3-O4 -123°; C2-C3-O4-C5 172°; C3-O4-C5-C6 153°; C5-C6-O7-C8 177°; C6-O7-C8-C9 179°", "energy_above_the_lowest_ev": 0.002}
{"conformer": "3", "shape": "C1-C2-C3-O4 -123°; C2-C3-O4-C5 173°; C3-O4-C5-C6 -178°; C5-C6-O7-C8 171°; C6-O7-C8-C9 178°", "energy_above_the_lowest_ev": 0.005}
{"conformer": "4", "shape": "C1-C2-C3-O4 -125°; C2-C3-O4-C5 157°; C3-O4-C5-C6 11°; C5-C6-O7-C8 139°; C6-O7-C8-C9 -175°", "energy_above_the_lowest_ev": 0.008}
{"conformer": "5", "shape": "C1-C2-C3-O4 -121°; C2-C3-O4-C5 69°; C3-O4-C5-C6 -177°; C5-C6-O7-C8 177°; C6-O7-C8-C9 180°", "energy_above_the_lowest_ev": 0.010}

**CC(=O)[C@H]1[C@@H]2CCCN(C(F)(F)C#N)[C@H]2C[C@]1([N+](=O)[O-])C(F)(F)F**

{"conformer": "1", "shape": "C1-C2-C4-C5 140°; C8-N9-C10-F11 -72°; C16-C17-N18-O19 -4°; C16-C17-C21-F22 70°; C4 on C5 equatorial; C10 on N9 equatorial; C16 on C15 equatorial", "energy_above_the_lowest_ev": 0.000}
{"conformer": "2", "shape": "C1-C2-C4-C5 179°; C8-N9-C10-F11 171°; C16-C17-N18-O19 -119°; C16-C17-C21-F22 -177°; C4 on C5 equatorial; C10 on N9 equatorial; C16 on C15 equatorial", "energy_above_the_lowest_ev": 0.004}
{"conformer": "3", "shape": "C1-C2-C4-C5 140°; C8-N9-C10-F11 48°; C16-C17-N18-O19 -2°; C16-C17-C21-F22 70°; C4 on C5 equatorial; C10 on N9 equatorial; C16 on C15 equatorial", "energy_above_the_lowest_ev": 0.064}
{"conformer": "4", "shape": "C1-C2-C4-C5 14°; C8-N9-C10-F11 170°; C16-C17-N18-O19 -113°; C16-C17-C21-F22 57°; C4 on C5 equatorial; C10 on N9 equatorial; C16 on C15 equatorial", "energy_above_the_lowest_ev": 0.096}
{"conformer": "5", "shape": "C1-C2-C4-C5 2°; C8-N9-C10-F11 171°; C16-C17-N18-O19 -115°; C16-C17-C21-F22 -179°; C4 on C5 equatorial; C10 on N9 equatorial; C16 on C15 equatorial", "energy_above_the_lowest_ev": 0.100}

**CC(=O)[C@H]1[C@@H]2CCCN(C(F)(F)C#N)[C@H]2C[C@@]1([N+](=O)[O-])C(F)(F)F**

{"conformer": "1", "shape": "C1-C2-C4-C5 148°; C8-N9-C10-F11 172°; C16-C17-N18-O19 28°; C16-C17-C21-F22 60°; C4 on C5 equatorial; C10 on N9 equatorial; C16 on C15 equatorial", "energy_above_the_lowest_ev": 0.000}
{"conformer": "2", "shape": "C1-C2-C4-C5 147°; C8-N9-C10-F11 -71°; C16-C17-N18-O19 -159°; C16-C17-C21-F22 -60°; C4 on C5 equatorial; C10 on N9 equatorial; C16 on C15 equatorial", "energy_above_the_lowest_ev": 0.011}
{"conformer": "3", "shape": "C1-C2-C4-C5 147°; C8-N9-C10-F11 47°; C16-C17-N18-O19 -159°; C16-C17-C21-F22 179°; C4 on C5 equatorial; C10 on N9 equatorial; C16 on C15 equatorial", "energy_above_the_lowest_ev": 0.070}
{"conformer": "4", "shape": "C1-C2-C4-C5 -28°; C8-N9-C10-F11 172°; C16-C17-N18-O19 -51°; C16-C17-C21-F22 177°; C4 on C5 equatorial; C10 on N9 equatorial; C16 on C15 equatorial", "energy_above_the_lowest_ev": 0.150}
{"conformer": "5", "shape": "C1-C2-C4-C5 -28°; C8-N9-C10-F11 172°; C16-C17-N18-O19 -50°; C16-C17-C21-F22 58°; C4 on C5 equatorial; C10 on N9 equatorial; C16 on C15 equatorial", "energy_above_the_lowest_ev": 0.151}

**CCn1nnc(O[C@H](CCO)c2nnno2)n1**

{"conformer": "1", "shape": "C1-C2-N3-N4 -108°; N5-C6-O7-C8 22°; C6-O7-C8-C9 -108°; O7-C8-C9-C10 67°; C8-C9-C10-O11 60°; hydrogen bond O11-H···N5 2.05 Å", "energy_above_the_lowest_ev": 0.000}
{"conformer": "2", "shape": "C1-C2-N3-N4 -109°; N5-C6-O7-C8 -1°; C6-O7-C8-C9 -170°; O7-C8-C9-C10 62°; C8-C9-C10-O11 60°", "energy_above_the_lowest_ev": 0.077}
{"conformer": "3", "shape": "C1-C2-N3-N4 106°; N5-C6-O7-C8 3°; C6-O7-C8-C9 -170°; O7-C8-C9-C10 58°; C8-C9-C10-O11 -80°", "energy_above_the_lowest_ev": 0.102}
{"conformer": "4", "shape": "C1-C2-N3-N4 108°; N5-C6-O7-C8 -3°; C6-O7-C8-C9 -85°; O7-C8-C9-C10 -179°; C8-C9-C10-O11 -50°", "energy_above_the_lowest_ev": 0.144}
{"conformer": "5", "shape": "C1-C2-N3-N4 111°; N5-C6-O7-C8 -1°; C6-O7-C8-C9 -83°; O7-C8-C9-C10 -59°; C8-C9-C10-O11 -73°", "energy_above_the_lowest_ev": 0.151}

**C#Cc1cccn1[C@H](CO)/C(CO)=N/[C@@H]1CCCCO1**

{"conformer": "1", "shape": "C6-N7-C8-C9 74°; N7-C8-C9-O10 173°; C8-C9-O10-H28 65°; N7-C8-C11-C12 -51°; C8-C11-C12-O13 113°; N14 on C15 axial; hydrogen bond O10-H···N14 2.08 Å; hydrogen bond O13-H···O20 1.85 Å", "energy_above_the_lowest_ev": 0.000}
{"conformer": "2", "shape": "C6-N7-C8-C9 -105°; N7-C8-C9-O10 166°; C8-C9-O10-H28 62°; N7-C8-C11-C12 -38°; C8-C11-C12-O13 -146°; N14 on C15 equatorial; hydrogen bond O10-H···N14 2.03 Å; hydrogen bond O13-H···O20 1.88 Å", "energy_above_the_lowest_ev": 0.020}
{"conformer": "3", "shape": "C6-N7-C8-C9 -114°; N7-C8-C9-O10 166°; C8-C9-O10-H28 64°; N7-C8-C11-C12 -40°; C8-C11-C12-O13 112°; N14 on C15 axial; hydrogen bond O10-H···N14 2.05 Å; hydrogen bond O13-H···O20 1.89 Å", "energy_above_the_lowest_ev": 0.048}
{"conformer": "4", "shape": "C6-N7-C8-C9 62°; N7-C8-C9-O10 61°; C8-C9-O10-H28 -63°; N7-C8-C11-C12 -64°; C8-C11-C12-O13 -45°; N14 on C15 equatorial", "energy_above_the_lowest_ev": 0.068}
{"conformer": "5", "shape": "C6-N7-C8-C9 -102°; N7-C8-C9-O10 57°; C8-C9-O10-H28 -67°; N7-C8-C11-C12 -42°; C8-C11-C12-O13 -34°; N14 on C15 equatorial", "energy_above_the_lowest_ev": 0.092}

**C#Cc1cccn1[C@H](CO)/C(CO)=N\[C@H]1CCCCO1**

{"conformer": "1", "shape": "C6-N7-C8-C9 -146°; N7-C8-C9-O10 -99°; C8-C9-O10-H28 77°; N7-C8-C11-C12 24°; C8-C11-C12-O13 179°; N14 on C15 equatorial; hydrogen bond O13-H···N14 1.94 Å", "energy_above_the_lowest_ev": 0.000}
{"conformer": "2", "shape": "C6-N7-C8-C9 52°; N7-C8-C9-O10 180°; C8-C9-O10-H28 -180°; N7-C8-C11-C12 74°; C8-C11-C12-O13 -180°; N14 on C15 axial; hydrogen bond O13-H···N14 1.94 Å", "energy_above_the_lowest_ev": 0.065}
{"conformer": "3", "shape": "C6-N7-C8-C9 83°; N7-C8-C9-O10 171°; C8-C9-O10-H28 -75°; N7-C8-C11-C12 108°; C8-C11-C12-O13 -178°; hydrogen bond O13-H···N14 1.96 Å", "energy_above_the_lowest_ev": 0.132}
{"conformer": "4", "shape": "C6-N7-C8-C9 92°; N7-C8-C9-O10 168°; C8-C9-O10-H28 -73°; N7-C8-C11-C12 117°; C8-C11-C12-O13 -180°; hydrogen bond O13-H···N14 1.95 Å", "energy_above_the_lowest_ev": 0.206}
{"conformer": "5", "shape": "C6-N7-C8-C9 -96°; N7-C8-C9-O10 -66°; C8-C9-O10-H28 58°; N7-C8-C11-C12 130°; C8-C11-C12-O13 69°; N14 on C15 axial", "energy_above_the_lowest_ev": 0.220}